## Deprotonation enthalpies of C=CC(C#N)OCC=Cc1ccncc1, computed (isolated molecules, 298.15 K, machine-learned potential, ±0.03 eV)

ion formed                 atom  deprotonation enthalpy (eV)
C=C[C-](C#N)OCC=Cc1ccncc1  C     15.108